## Conformers, computed (isolated molecules, atoms numbered as in the SMILES, hydrogens last, from a machine-learned potential, ±0.1 kcal/mol)

### CS[C@H](O)Cc1ccco1

conformer,shape,ΔE (kcal/mol)
1,C1-S2-C3-O4 -63°; S2-C3-O4-H15 -69°; S2-C3-C5-C6 56°; C3-C5-C6-C7 -117°,0.00
2,C1-S2-C3-O4 66°; S2-C3-O4-H15 46°; S2-C3-C5-C6 -56°; C3-C5-C6-C7 -80°,1.14
3,C1-S2-C3-O4 62°; S2-C3-O4-H15 53°; S2-C3-C5-C6 -173°; C3-C5-C6-C7 -114°,1.50
4,C1-S2-C3-O4 -64°; S2-C3-O4-H15 -50°; S2-C3-C5-C6 -63°; C3-C5-C6-C7 -79°,1.83
5,C1-S2-C3-O4 55°; S2-C3-O4-H15 47°; S2-C3-C5-C6 63°; C3-C5-C6-C7 71°,1.91

### CN[C@H]1CS[C@H](OCc2ccncc2)C1

conformer,shape,ΔE (kcal/mol)
1,C1-N2-C3-C4 63°; S5-C6-O7-C8 66°; C6-O7-C8-C9 68°; O7-C8-C9-C10 -139°,0.00
2,C1-N2-C3-C4 171°; S5-C6-O7-C8 68°; C6-O7-C8-C9 69°; O7-C8-C9-C10 -137°,0.10
3,C1-N2-C3-C4 62°; S5-C6-O7-C8 67°; C6-O7-C8-C9 176°; O7-C8-C9-C10 -13°,0.19
4,C1-N2-C3-C4 70°; S5-C6-O7-C8 65°; C6-O7-C8-C9 171°; O7-C8-C9-C10 154°,0.20
5,C1-N2-C3-C4 63°; S5-C6-O7-C8 68°; C6-O7-C8-C9 -178°; O7-C8-C9-C10 20°,0.25